**Geometry, computed (gas phase, Å, at the energy minimum)**

19
C5H9NO3S
H 2.576 -0.282 -0.280
C 0.769 0.476 0.481
H -1.896 1.810 0.502
O 0.334 2.626 0.907
C 1.549 -0.629 -0.174
C 0.265 -2.060 -1.781
H 1.532 -1.509 0.466
N 1.171 1.678 0.332
H 1.121 -0.216 -2.296
H -2.933 0.445 1.022
H 0.810 3.445 0.746
H -2.015 0.321 -0.508
C -2.024 0.733 0.498
O -0.639 0.585 2.708
O -0.811 -1.424 1.266
H -0.138 -2.246 -2.766
S -0.707 -0.001 1.407
H 0.076 -2.795 -1.010
C 0.963 -0.957 -1.521
SMILES: C=CC/C(=N/O)S(C)(=O)=O

25
C10H12N2O
H 1.005 0.462 -1.128
H 0.653 2.235 0.155
C 1.425 -2.636 0.172
C -0.434 2.246 0.221
C -0.116 -0.305 0.539
C 0.459 -2.569 1.181
H -0.724 3.000 0.952
C -1.029 2.595 -1.114
H -2.111 2.592 -1.164
H 1.816 -4.616 0.381
H -0.783 3.148 -3.131
H 0.772 2.906 -2.164
H 2.621 -3.892 -0.882
N 2.230 -3.766 0.036
C -0.928 0.912 0.721
C -0.310 2.896 -2.193
C 1.611 -1.524 -0.649
O -2.739 1.990 1.432
C 0.853 -0.377 -0.464
H 0.312 -3.419 1.834
H 2.354 -1.558 -1.436
C -0.299 -1.425 1.357
H -1.042 -1.385 2.141
H -3.537 1.726 1.895
N -2.060 0.763 1.309
SMILES: C=CC/C(=N\O)c1ccc(N)cc1

25
C10H10N2O3
O -5.051 1.031 -0.563
H 2.761 1.853 2.843
H 3.761 -0.937 -2.306
H 3.513 0.370 -0.264
H -2.137 -0.964 -2.130
C -2.858 0.325 -0.588
H 1.445 -1.806 0.445
O -4.422 -0.283 -2.167
C -0.610 -0.461 -0.687
C -1.313 1.001 1.098
C 3.073 -1.241 -1.532
H 2.507 -2.149 -1.698
C -1.888 -0.426 -1.229
C 2.005 -0.910 0.707
C 2.935 -0.534 -0.412
H -3.380 1.610 1.040
C -0.308 0.250 0.477
H 2.588 -1.124 1.604
C 1.057 0.211 1.042
O 2.678 1.076 2.285
H -1.080 1.545 2.000
N -4.213 0.360 -1.149
N 1.370 1.193 1.807
C -2.592 1.042 0.570
H 0.159 -1.029 -1.191
SMILES: C=CC/C(=N\O)c1ccc([N+](=O)[O-])cc1

23
C10H11NO
H -2.869 -0.018 -0.275
H 1.166 0.751 0.923
C -2.171 0.426 0.419
C 2.060 -1.245 -1.036
H -2.075 2.256 3.271
H 1.405 0.775 -1.276
C 1.075 -0.228 -1.538
C -1.719 1.706 2.411
C -0.356 1.570 2.186
C 3.194 -0.935 -0.410
H 0.354 2.008 2.872
O -0.546 -2.002 -2.580
C -2.625 1.130 1.524
H -3.687 1.236 1.691
C -0.799 0.286 0.184
N -1.113 -1.340 -1.479
H 1.802 -2.282 -1.212
H 3.877 -1.701 -0.073
H -1.255 -2.592 -2.842
H 3.473 0.095 -0.226
C 0.103 0.867 1.077
H 1.012 -0.293 -2.624
C -0.306 -0.471 -0.987
SMILES: C=CC/C(=N\O)c1ccccc1